## Calculated isomers of C6H12BN (gas phase, 298.15 K, from a machine-learned potential, ±0.016 eV)

| isomer | ΔH relative to the lowest isomer listed (eV) |
| --- | --- |
| CC(C)CBCC#N | 0.000 |
| CC(C)BCCC#N | 0.237 |
| C#CCBCN(C)C | 2.330 |